Acidities of C#Cc1coc(CN)n1 (computed, isolated molecules, 298.15 K, from a machine-learned potential, ±0.02 eV)

| ion formed | atom | deprotonation enthalpy (eV) |
| --- | --- | --- |
| [C-]#Cc1coc(CN)n1 | C | 16.011 |
| C#Cc1coc(C[NH-])n1 | N | 16.729 |